# Conformers, calculated (isolated molecules, atoms numbered as in the SMILES, hydrogens last, ±0.4 kJ/mol)

## CS[C@H]1C[N@@]1C

| conformer | shape | relative energy (kJ/mol) |
| --- | --- | --- |
| 1 | C1-S2-C3-C4 -155° | 0.00 |
| 2 | C1-S2-C3-C4 78° | 9.66 |

## CSc1nncc(C(=O)O[C@H]2CC[C@H]2CC(C)C)n1

| conformer | shape | relative energy (kJ/mol) |
| --- | --- | --- |
| 1 | C1-S2-C3-N4 -180°; C6-C7-C8-O9 -1°; C7-C8-O10-C11 -178°; C8-O10-C11-C12 73°; C13-C14-C15-C16 -92° | 0.00 |
| 2 | C1-S2-C3-N4 180°; C6-C7-C8-O9 -170°; C7-C8-O10-C11 -178°; C8-O10-C11-C12 78°; C13-C14-C15-C16 -75° | 1.33 |
| 3 | C1-S2-C3-N4 -179°; C6-C7-C8-O9 178°; C7-C8-O10-C11 180°; C8-O10-C11-C12 82°; C13-C14-C15-C16 168° | 2.08 |
| 4 | C1-S2-C3-N4 0°; C6-C7-C8-O9 176°; C7-C8-O10-C11 -178°; C8-O10-C11-C12 73°; C13-C14-C15-C16 -73° | 2.11 |
| 5 | C1-S2-C3-N4 0°; C6-C7-C8-O9 179°; C7-C8-O10-C11 179°; C8-O10-C11-C12 174°; C13-C14-C15-C16 -62° | 2.78 |

## CSc1nncc(C(=O)O[C@H]2CC[C@@H]2CC(C)C)n1

| conformer | shape | relative energy (kJ/mol) |
| --- | --- | --- |
| 1 | C1-S2-C3-N4 0°; C6-C7-C8-O9 -1°; C7-C8-O10-C11 -180°; C8-O10-C11-C12 173°; C13-C14-C15-C16 62° | 0.00 |
| 2 | C1-S2-C3-N4 0°; C6-C7-C8-O9 -5°; C7-C8-O10-C11 -180°; C8-O10-C11-C12 74°; C13-C14-C15-C16 63° | 0.37 |
| 3 | C1-S2-C3-N4 0°; C6-C7-C8-O9 179°; C7-C8-O10-C11 -179°; C8-O10-C11-C12 167°; C13-C14-C15-C16 79° | 7.61 |
| 4 | C1-S2-C3-N4 0°; C6-C7-C8-O9 -1°; C7-C8-O10-C11 179°; C8-O10-C11-C12 -175°; C13-C14-C15-C16 73° | 8.02 |
| 5 | C1-S2-C3-N4 0°; C6-C7-C8-O9 -176°; C7-C8-O10-C11 180°; C8-O10-C11-C12 77°; C13-C14-C15-C16 78° | 9.77 |